Calculated bond strengths (gas phase, 298.15 K, some bonds left out, ±0.4 kcal/mol):

CC(CC(=O)O)[N+](=O)[O-]

bond	radicals formed	bond dissociation enthalpy (kcal/mol)
C-C	methyl radical ([CH3]) + O=C(O)C[CH][N+](=O)[O-]	90.2
C-C	C[CH][N+](=O)[O-] + [CH2]C(=O)O	82.5
C-C	[CH2]C(C)[N+](=O)[O-] + O=[C]O	93.5
C-O	CC(C[C]=O)[N+](=O)[O-] + hydroxyl radical ([OH])	110.7
C-H	[CH2]C(CC(=O)O)[N+](=O)[O-] + hydrogen atom ([H])	104.0
C-H	C[C](CC(=O)O)[N+](=O)[O-] + hydrogen atom ([H])	94.9
C-H	CC([CH]C(=O)O)[N+](=O)[O-] + hydrogen atom ([H])	96.7
O-H	CC(CC([O])=O)[N+](=O)[O-] + hydrogen atom ([H])	111.5
C-N	C[CH]CC(=O)O + O=[N+][O-]	61.8

CN=CC(N)=O

bond	radicals formed	bond dissociation enthalpy (kcal/mol)
C-N	methyl radical ([CH3]) + [N]=CC(N)=O	76.8
C-C	[CH]=NC + N[C]=O	88.3
C-N	CN=C[C]=O + amino radical ([NH2])	104.1
C-H	[CH2]N=CC(N)=O + hydrogen atom ([H])	87.0
C-H	CN=[C]C(N)=O + hydrogen atom ([H])	101.3
N-H	CN=CC([NH])=O + hydrogen atom ([H])	116.0

CSCNCS

bond	radicals formed	bond dissociation enthalpy (kcal/mol)
C-S	methyl radical ([CH3]) + [S]CNCS	74.2
C-S	C[S] + [CH2]NCS	66.7
C-N	[CH2]SC + [NH]CS	77.2
C-N	CSC[NH] + [CH2]S	78.7
C-S	[CH2]NCSC + sulfanyl radical ([SH])	69.5
C-H	[CH2]SCNCS + hydrogen atom ([H])	94.8
C-H	CS[CH]NCS + hydrogen atom ([H])	91.3
N-H	CSC[N]CS + hydrogen atom ([H])	96.7
C-H	CSCN[CH]S + hydrogen atom ([H])	90.5
S-H	CSCNC[S] + hydrogen atom ([H])	84.0

FCc1cnc[nH]1

bond	radicals formed	bond dissociation enthalpy (kcal/mol)
C-F	fluorine atom ([F]) + [CH2]c1cnc[nH]1	97.9
C-C	[CH2]F + [c]1cnc[nH]1	112.0
C-H	F[CH]c1cnc[nH]1 + hydrogen atom ([H])	88.3
C-H	FCc1cn[c][nH]1 + hydrogen atom ([H])	116.8
N-H	FCC1=CN=C[N]1 + hydrogen atom ([H])	95.1